# Computed reaction thermochemistry (gas phase, 298.15 K, ±0.6 kcal/mol)

reaction: ΔH (kcal/mol)
- CC(C)C1CCC(=O)N1 + C = CC1CCC(=O)N1 + CCC: 4.4
- CC(C)C1CCC(=O)N1 + ClCl = CC(C)(Cl)C1CCC(=O)N1 + Cl: -33.0
- CC(C)C1CCC(=O)N1 + ClCl = CC(CCl)C1CCC(=O)N1 + Cl: -28.4